Conformers, calculated (gas phase, atoms numbered as in the SMILES, hydrogens last, machine-learned potential, ±0.004 eV):

**O=CC[C@@H](CCCO)C(=O)O**

{"conformer": "1", "shape": "O1-C2-C3-C4 2°; C2-C3-C4-C5 73°; C3-C4-C5-C6 -161°; C4-C5-C6-C7 62°; C5-C6-C7-O8 54°; hydrogen bond O8-H···O1 2.09 Å", "energy_above_the_lowest_ev": 0.000}
{"conformer": "2", "shape": "O1-C2-C3-C4 7°; C2-C3-C4-C5 158°; C3-C4-C5-C6 39°; C4-C5-C6-C7 70°; C5-C6-C7-O8 -72°; hydrogen bond O8-H···O10 1.98 Å; hydrogen bond O11-H···O1 1.78 Å", "energy_above_the_lowest_ev": 0.058}
{"conformer": "3", "shape": "O1-C2-C3-C4 101°; C2-C3-C4-C5 -46°; C3-C4-C5-C6 -59°; C4-C5-C6-C7 163°; C5-C6-C7-O8 -59°", "energy_above_the_lowest_ev": 0.071}
{"conformer": "4", "shape": "O1-C2-C3-C4 1°; C2-C3-C4-C5 180°; C3-C4-C5-C6 -172°; C4-C5-C6-C7 -180°; C5-C6-C7-O8 62°", "energy_above_the_lowest_ev": 0.079}
{"conformer": "5", "shape": "O1-C2-C3-C4 -4°; C2-C3-C4-C5 -63°; C3-C4-C5-C6 -54°; C4-C5-C6-C7 -172°; C5-C6-C7-O8 -178°", "energy_above_the_lowest_ev": 0.102}

**C=CCNc1cc(S(=O)(=O)c2c[nH]nn2)cc(N)c1CCO**

{"conformer": "1", "shape": "C1-C2-C3-N4 127°; C2-C3-N4-C5 -68°; C3-N4-C5-C6 -11°; C6-C7-S8-O9 154°; C7-S8-C11-C12 116°; hydrogen bond N4-H···O22 2.10 Å", "energy_above_the_lowest_ev": 0.000}
{"conformer": "2", "shape": "C1-C2-C3-N4 116°; C2-C3-N4-C5 165°; C3-N4-C5-C6 17°; C6-C7-S8-O9 155°; C7-S8-C11-C12 114°; hydrogen bond N18-H···O22 2.30 Å", "energy_above_the_lowest_ev": 0.002}
{"conformer": "3", "shape": "C1-C2-C3-N4 3°; C2-C3-N4-C5 86°; C3-N4-C5-C6 -15°; C6-C7-S8-O9 -167°; C7-S8-C11-C12 118°", "energy_above_the_lowest_ev": 0.026}
{"conformer": "4", "shape": "C1-C2-C3-N4 121°; C2-C3-N4-C5 175°; C3-N4-C5-C6 93°; C6-C7-S8-O9 -28°; C7-S8-C11-C12 119°; hydrogen bond N18-H···O22 2.25 Å", "energy_above_the_lowest_ev": 0.091}
{"conformer": "5", "shape": "C1-C2-C3-N4 -8°; C2-C3-N4-C5 174°; C3-N4-C5-C6 105°; C6-C7-S8-O9 152°; C7-S8-C11-C12 117°; hydrogen bond N18-H···O22 1.94 Å", "energy_above_the_lowest_ev": 0.109}

**NCCOC(=O)[C@@H](O)C=O**

{"conformer": "1", "shape": "H11-N1-C2-C3 68°; N1-C2-C3-O4 -61°; C2-C3-O4-C5 -84°; C3-O4-C5-O6 -9°; O4-C5-C7-O8 163°; hydrogen bond O8-H···O6 2.09 Å", "energy_above_the_lowest_ev": 0.000}
{"conformer": "2", "shape": "H11-N1-C2-C3 -67°; N1-C2-C3-O4 63°; C2-C3-O4-C5 -154°; C3-O4-C5-O6 -8°; O4-C5-C7-O8 170°; hydrogen bond O8-H···O6 2.06 Å", "energy_above_the_lowest_ev": 0.001}
{"conformer": "3", "shape": "H11-N1-C2-C3 -179°; N1-C2-C3-O4 54°; C2-C3-O4-C5 -93°; C3-O4-C5-O6 -14°; O4-C5-C7-O8 160°; hydrogen bond O8-H···O10 2.05 Å", "energy_above_the_lowest_ev": 0.024}
{"conformer": "4", "shape": "H11-N1-C2-C3 -59°; N1-C2-C3-O4 -63°; C2-C3-O4-C5 178°; C3-O4-C5-O6 -1°; O4-C5-C7-O8 176°; hydrogen bond O8-H···O6 2.04 Å", "energy_above_the_lowest_ev": 0.053}
{"conformer": "5", "shape": "H11-N1-C2-C3 164°; N1-C2-C3-O4 179°; C2-C3-O4-C5 -84°; C3-O4-C5-O6 -3°; O4-C5-C7-O8 172°; hydrogen bond O8-H···O6 2.04 Å", "energy_above_the_lowest_ev": 0.081}

**CC(C)(C)[C@@H]1OCC[C@H]1/C(=N/c1cn[nH]n1)[N+](=O)[O-]**

{"conformer": "1", "shape": "C1-C2-C5-O6 -57°; C8-C9-C10-N11 11°; C10-N11-C12-C13 -150°; C9-C10-N17-O18 -108°", "energy_above_the_lowest_ev": 0.000}
{"conformer": "2", "shape": "C1-C2-C5-O6 59°; C8-C9-C10-N11 107°; C10-N11-C12-C13 146°; C9-C10-N17-O18 113°", "energy_above_the_lowest_ev": 0.017}
{"conformer": "3", "shape": "C1-C2-C5-O6 -180°; C8-C9-C10-N11 111°; C10-N11-C12-C13 153°; C9-C10-N17-O18 109°", "energy_above_the_lowest_ev": 0.018}
{"conformer": "4", "shape": "C1-C2-C5-O6 58°; C8-C9-C10-N11 81°; C10-N11-C12-C13 -147°; C9-C10-N17-O18 -115°", "energy_above_the_lowest_ev": 0.028}
{"conformer": "5", "shape": "C1-C2-C5-O6 -61°; C8-C9-C10-N11 -137°; C10-N11-C12-C13 -149°; C9-C10-N17-O18 -108°", "energy_above_the_lowest_ev": 0.036}

**CC(C)(C)[C@@H]1OCC[C@H]1/C(=N\c1cn[nH]n1)[N+](=O)[O-]**

{"conformer": "1", "shape": "C1-C2-C5-O6 176°; C8-C9-C10-N11 -101°; C10-N11-C12-C13 -158°; C9-C10-N17-O18 -58°", "energy_above_the_lowest_ev": 0.000}
{"conformer": "2", "shape": "C1-C2-C5-O6 176°; C8-C9-C10-N11 -102°; C10-N11-C12-C13 -154°; C9-C10-N17-O18 -57°", "energy_above_the_lowest_ev": 0.000}
{"conformer": "3", "shape": "C1-C2-C5-O6 176°; C8-C9-C10-N11 -100°; C10-N11-C12-C13 -155°; C9-C10-N17-O18 -64°", "energy_above_the_lowest_ev": 0.035}
{"conformer": "4", "shape": "C1-C2-C5-O6 56°; C8-C9-C10-N11 75°; C10-N11-C12-C13 142°; C9-C10-N17-O18 41°", "energy_above_the_lowest_ev": 0.123}

**CS(=O)(=O)CC(=O)OCc1ccco1**

{"conformer": "1", "shape": "C1-S2-C5-C6 70°; S2-C5-C6-O7 -70°; C5-C6-O8-C9 -179°; C6-O8-C9-C10 -82°; O8-C9-C10-C11 94°", "energy_above_the_lowest_ev": 0.000}
{"conformer": "2", "shape": "C1-S2-C5-C6 -69°; S2-C5-C6-O7 75°; C5-C6-O8-C9 172°; C6-O8-C9-C10 -79°; O8-C9-C10-C11 99°", "energy_above_the_lowest_ev": 0.009}
{"conformer": "3", "shape": "C1-S2-C5-C6 -70°; S2-C5-C6-O7 67°; C5-C6-O8-C9 177°; C6-O8-C9-C10 172°; O8-C9-C10-C11 102°", "energy_above_the_lowest_ev": 0.023}
{"conformer": "4", "shape": "C1-S2-C5-C6 64°; S2-C5-C6-O7 -77°; C5-C6-O8-C9 -177°; C6-O8-C9-C10 81°; O8-C9-C10-C11 14°", "energy_above_the_lowest_ev": 0.027}